Electron affinities of radicals (computed, gas phase, 298.15 K, from a machine-learned potential, ±0.02 eV)

radical: anion; electron affinity (eV)
- O=CC=C[C](O)C(=O)O: O=CC=C[C-](O)C(=O)O; 2.701
- O=CC=CC(O)[CH]C(=O)O: O=CC=CC(O)[CH-]C(=O)O; 2.760
- [O]C(C=CC=O)CF: O=CC=CC([O-])CF; 2.965
- [O]C(C=CC=O)C(F)F: O=CC=CC([O-])C(F)F; 3.147
- [O]C(=O)CC(O)C=CC=O: O=CC=CC(O)CC(=O)[O-]; 4.224
- [O]C(=O)C=CC(O)C(F)(F)F: O=C([O-])C=CC(O)C(F)(F)F; 4.279
- [O]C(=O)C=CC(O)OC(F)(F)F: O=C([O-])C=CC(O)OC(F)(F)F; 4.424
- [O]C(=O)C(O)C=CC=O: O=CC=CC(O)C(=O)[O-]; 4.574